Relaxed molecules: calculated positions (Å); atoms in the order of the SMILES, hydrogens last

OC[C@@H]1CCC=C[C@H]1Br

20
OC[C@@H]1CCC=C[C@H]1Br
O 0.958 -0.060 -2.415
C -0.098 -0.860 -1.892
C -0.291 -0.489 -0.436
C -0.674 0.982 -0.269
C -1.050 1.277 1.177
C -0.024 0.729 2.123
C 0.890 -0.176 1.766
C 0.952 -0.766 0.396
Br 1.206 -2.716 0.583
H 1.179 -0.383 -3.288
H -1.028 -0.668 -2.435
H 0.144 -1.921 -1.976
H -1.106 -1.105 -0.043
H -1.504 1.218 -0.940
H 0.168 1.607 -0.569
H -2.028 0.842 1.408
H -1.153 2.353 1.332
H -0.019 1.104 3.138
H 1.634 -0.512 2.477
H 1.847 -0.454 -0.137

COc1ccc(C[C@@H](N)OC(F)(F)F)cc1

28
COc1ccc(C[C@@H](N)OC(F)(F)F)cc1
C -0.273 -1.620 -4.339
O 0.881 -1.277 -3.597
C 0.720 -1.084 -2.261
C -0.491 -1.216 -1.586
C -0.537 -0.997 -0.211
C 0.601 -0.652 0.510
C 0.536 -0.388 1.990
C 0.129 1.038 2.330
N 0.969 1.990 1.706
O -1.286 1.148 1.908
C -2.049 1.924 2.670
F -1.549 3.165 2.823
F -2.209 1.440 3.912
F -3.247 2.032 2.120
C 1.807 -0.527 -0.187
C 1.871 -0.738 -1.554
H -1.030 -0.836 -4.275
H -0.699 -2.564 -3.993
H 0.053 -1.726 -5.367
H -1.396 -1.484 -2.109
H -1.483 -1.093 0.304
H 1.514 -0.556 2.440
H -0.174 -1.062 2.467
H 0.147 1.188 3.407
H 0.978 1.869 0.701
H 0.704 2.936 1.929
H 2.708 -0.262 0.353
H 2.803 -0.645 -2.093

C8 [C@@H]: H24, N9, O10 clockwise seen from C7

CO[P@@](C)(=O)OCc1ccccc1

26
CO[P@@](C)(=O)OCc1ccccc1
C -1.819 -0.676 1.024
O -2.355 0.109 -0.050
P -1.542 1.355 -0.584
C -2.740 2.088 -1.673
O -0.958 2.217 0.447
O -0.455 0.758 -1.584
C 0.951 0.910 -1.291
C 1.414 -0.111 -0.295
C 1.621 -1.432 -0.691
C 1.995 -2.395 0.237
C 2.171 -2.040 1.572
C 1.973 -0.723 1.972
C 1.593 0.239 1.042
H -1.485 -0.027 1.831
H -2.623 -1.318 1.365
H -0.985 -1.280 0.669
H -3.593 2.424 -1.087
H -3.067 1.366 -2.416
H -2.283 2.941 -2.168
H 1.449 0.777 -2.249
H 1.128 1.917 -0.920
H 1.479 -1.706 -1.729
H 2.151 -3.417 -0.077
H 2.465 -2.788 2.295
H 2.111 -0.445 3.008
H 1.401 1.258 1.350